**Conformers (calculated, gas phase, atoms numbered as in the SMILES, hydrogens last, machine-learned potential, ±0.4 kJ/mol)**

CC(=O)[C@H]1SC[C@@H]2CNC[C@H]2[C@H]1/C=C/Cc1ccsn1:

| conformer | shape | relative energy (kJ/mol) |
| --- | --- | --- |
| 1 | C1-C2-C4-S5 -21°; C11-C12-C13-C14 -121°; C13-C14-C15-C16 -1°; C14-C15-C16-C17 -89°; C2 on C4 equatorial; C8 on C7 equatorial; C10 on C11 equatorial; C13 on C12 axial | 0.00 |
| 2 | C1-C2-C4-S5 -21°; C11-C12-C13-C14 -114°; C13-C14-C15-C16 -110°; C14-C15-C16-C17 -88°; C2 on C4 equatorial; C8 on C7 equatorial; C10 on C11 equatorial; C13 on C12 axial | 3.58 |
| 3 | C1-C2-C4-S5 179°; C11-C12-C13-C14 -97°; C13-C14-C15-C16 -115°; C14-C15-C16-C17 -167°; C2 on C4 equatorial; C8 on C7 equatorial; C10 on C11 equatorial; C13 on C12 axial | 3.63 |
| 4 | C1-C2-C4-S5 -18°; C11-C12-C13-C14 -128°; C13-C14-C15-C16 -121°; C14-C15-C16-C17 46°; C2 on C4 equatorial; C8 on C7 equatorial; C10 on C11 equatorial; C13 on C12 axial | 3.67 |

N#C[C@H]1CC[C@H](C(=O)O)C1:

| conformer | shape | relative energy (kJ/mol) |
| --- | --- | --- |
| 1 | C5-C6-C7-O8 -98°; C6-C7-O9-H17 -178° | 0.00 |
| 2 | C5-C6-C7-O8 -96°; C6-C7-O9-H17 -177° | 0.26 |
| 3 | C5-C6-C7-O8 -17°; C6-C7-O9-H17 177° | 0.96 |
| 4 | C5-C6-C7-O8 111°; C6-C7-O9-H17 179° | 3.90 |
| 5 | C5-C6-C7-O8 82°; C6-C7-O9-H17 178° | 6.79 |

C#CCC(=O)SCCc1ccccc1:

| conformer | shape | relative energy (kJ/mol) |
| --- | --- | --- |
| 1 | C2-C3-C4-O5 -95°; C3-C4-S6-C7 -176°; C4-S6-C7-C8 77°; S6-C7-C8-C9 -175°; C7-C8-C9-C10 -98° | 0.00 |
| 2 | C2-C3-C4-O5 -91°; C3-C4-S6-C7 -174°; C4-S6-C7-C8 76°; S6-C7-C8-C9 60°; C7-C8-C9-C10 -102° | 0.38 |
| 3 | C2-C3-C4-O5 -109°; C3-C4-S6-C7 180°; C4-S6-C7-C8 -79°; S6-C7-C8-C9 178°; C7-C8-C9-C10 -84° | 0.86 |
| 4 | C2-C3-C4-O5 3°; C3-C4-S6-C7 180°; C4-S6-C7-C8 -80°; S6-C7-C8-C9 178°; C7-C8-C9-C10 -82° | 0.90 |
| 5 | C2-C3-C4-O5 66°; C3-C4-S6-C7 -179°; C4-S6-C7-C8 79°; S6-C7-C8-C9 -176°; C7-C8-C9-C10 80° | 0.92 |

COC[C@H]1CCC=C1c1cccs1:

| conformer | shape | relative energy (kJ/mol) |
| --- | --- | --- |
| 1 | C1-O2-C3-C4 -179°; O2-C3-C4-C5 71°; C7-C8-C9-C10 -173° | 0.00 |
| 2 | C1-O2-C3-C4 -177°; O2-C3-C4-C5 -54°; C7-C8-C9-C10 -168° | 2.22 |
| 3 | C1-O2-C3-C4 179°; O2-C3-C4-C5 70°; C7-C8-C9-C10 13° | 3.99 |
| 4 | C1-O2-C3-C4 78°; O2-C3-C4-C5 67°; C7-C8-C9-C10 -173° | 4.41 |
| 5 | C1-O2-C3-C4 179°; O2-C3-C4-C5 -54°; C7-C8-C9-C10 20° | 5.05 |

C[C@]1(Cl)[C@H](C(N)=O)S[C@H](O)[C@]1(OC(F)(F)F)S(N)(=O)=O:

| conformer | shape | relative energy (kJ/mol) |
| --- | --- | --- |
| 1 | C2-C4-C5-N6 -99°; C4-C5-N6-H25 177°; S8-C9-O10-H28 164°; C9-C11-O12-C13 -39°; C11-O12-C13-F14 74°; hydrogen bond O10-H···O20 2.19 Å | 0.00 |
| 2 | C2-C4-C5-N6 -101°; C4-C5-N6-H25 3°; S8-C9-O10-H28 160°; C9-C11-O12-C13 -59°; C11-O12-C13-F14 38° | 2.46 |
| 3 | C2-C4-C5-N6 76°; C4-C5-N6-H25 -174°; S8-C9-O10-H28 156°; C9-C11-O12-C13 -57°; C11-O12-C13-F14 -84° | 7.00 |
| 4 | C2-C4-C5-N6 -134°; C4-C5-N6-H25 31°; S8-C9-O10-H28 -72°; C9-C11-O12-C13 -43°; C11-O12-C13-F14 -169° | 14.16 |
| 5 | C2-C4-C5-N6 -131°; C4-C5-N6-H25 176°; S8-C9-O10-H28 92°; C9-C11-O12-C13 -31°; C11-O12-C13-F14 -62°; hydrogen bond N18-H···O10 2.12 Å | 15.18 |